Computed proton affinity by substituent (isolated molecules, 298.15 K, ±2 kJ/mol)

substituent: molecule, product, proton affinity (kJ/mol)
- trifluoromethoxy: Cc1ccc(CC(N)(C#N)OC(F)(F)F)cc1, Cc1ccc(CC(N)(C#[NH+])OC(F)(F)F)cc1, 790.4
- H: Cc1ccc(CC(N)C#N)cc1, Cc1ccc(CC(N)C#[NH+])cc1, 813.0
- chloromethyl: Cc1ccc(CC(N)(C#N)CCl)cc1, Cc1ccc(CC(N)(C#[NH+])CCl)cc1, 816.2
- phenyl: Cc1ccc(CC(N)(C#N)c2ccccc2)cc1, Cc1ccc(CC(N)(C#[NH+])c2ccccc2)cc1, 825.2
- allyl: C=CCC(N)(C#N)Cc1ccc(C)cc1, C=CCC(N)(C#[NH+])Cc1ccc(C)cc1, 829.6
- tert-butyl: Cc1ccc(CC(N)(C#N)C(C)(C)C)cc1, Cc1ccc(CC(N)(C#[NH+])C(C)(C)C)cc1, 835.4
- methoxymethyl: COCC(N)(C#N)Cc1ccc(C)cc1, COCC(N)(C#[NH+])Cc1ccc(C)cc1, 837.9